## Bonds broken and formed (computed, isolated molecules, 298.15 K, bond dissociation enthalpies in kJ/mol, from a machine-learned potential, ±2 kJ/mol)

CC(=O)Nc1cc(N)n[nH]1 + C -> CN + CC(=O)Nc1ccn[nH]1: ΔH 51.7 kJ/mol
  broken: N-C in CC(=O)Nc1cc(N)n[nH]1 456.1, C-H in C 438.0
  formed: N-C in CN 352.4, C-H in CC(=O)Nc1ccn[nH]1 490.0

CC(=O)Nc1cc(O)n[nH]1 + O -> CO + O=CNc1cc(O)n[nH]1: ΔH 90.1 kJ/mol
  broken: C-C in CC(=O)Nc1cc(O)n[nH]1 380.7, O-H in O 496.4
  formed: C-O in CO 384.1, C-H in O=CNc1cc(O)n[nH]1 402.9